Reaction thermochemistry, calculated (isolated molecules, 298.15 K, machine-learned potential, ±3 kJ/mol):

reaction,ΔH (kJ/mol),ΔG (kJ/mol)
CCc1ncc(C=O)cn1 + O = CCc1ncc(C(O)O)cn1,-19.4,28.3
CCc1ncc(C=O)cn1 + C#N = CCc1ncc(C(O)C#N)cn1,-35.3,9.9
CCc1ncc(C=O)cn1 + ClCl = CCc1ncc(C=O)c(Cl)n1 + Cl,-124.8,-122.7
CCc1ncc(C=O)cn1 + OO = CCc1ncc(C(=O)O)cn1 + O,-367.2,-361.3
CCc1ncc(CN)cn1 + O[N+](=O)[O-] = CCc1ncc(CN)c([N+](=O)[O-])n1 + O,-114.6,-107.4
CCc1ncc(CN)cn1 + ClCl = CCc1ncc(CN)c(Cl)n1 + Cl,-134.5,-130.6
CCc1ncc(CN)cn1 + ClCl = CC(Cl)c1ncc(CN)cn1 + Cl,-121.1,-117.4
CCc1ncc(CN)cn1 + ClCl = CCc1ncc(C(N)Cl)cn1 + Cl,-140.3,-136.0
CCc1ncc(CO)cn1 + ClCl = CCc1ncc(CO)c(Cl)n1 + Cl,-134.4,-129.9
CCc1ncc(CO)cn1 + ClCl = CCc1ncc(C(O)Cl)cn1 + Cl,-135.1,-131.2
CCc1ncc(CO)cn1 + O[N+](=O)[O-] = CCc1ncc(CO)c([N+](=O)[O-])n1 + O,-118.1,-109.1
CCc1ncc(CO)cn1 = CCc1ncc(C=O)cn1 + [H][H],63.7,29.0
CCc1ncc(Cl)cn1 + ClCl = CC(Cl)c1ncc(Cl)cn1 + Cl,-118.8,-115.4
CCc1ncc(Cl)cn1 + O[N+](=O)[O-] = CCc1ncc(Cl)c([N+](=O)[O-])n1 + O,-94.0,-89.4
CCc1ncc(Cl)cn1 + ClCl = CCc1ncc(Cl)c(Cl)n1 + Cl,-122.8,-120.1
CCc1ncc(Cl)cn1 + C = CC + Cc1ncc(Cl)cn1,10.8,5.5
CCc1ncc(N(C)C)cn1 + O[N+](=O)[O-] = CCc1ncc(N(C)C)c([N+](=O)[O-])n1 + O,-102.4,-95.6
CCc1ncc(N(C)C)cn1 + ClCl = CCc1ncc(N(C)C)c(Cl)n1 + Cl,-124.9,-119.8
CCc1ncc(N(C)C)cn1 + ClCl = CCc1ncc(N(C)CCl)cn1 + Cl,-136.4,-132.9
CCc1ncc(N(C)C)cn1 + C = CC + Cc1ncc(N(C)C)cn1,10.8,5.4
CCc1ncc(SC)cn1 + ClCl = CCc1ncc(SCCl)cn1 + Cl,-112.6,-110.1
CCc1ncc(SC)cn1 + ClCl = CSc1cnc(C(C)Cl)nc1 + Cl,-121.2,-117.7
CCc1ncc(SC)cn1 + O[N+](=O)[O-] = CCc1ncc(SC)c([N+](=O)[O-])n1 + O,-106.5,-101.8
CCc1ncc(SC)cn1 + C = CC + CSc1cnc(C)nc1,10.7,5.3
CN(C)c1cnc(C#N)nc1 + O = CN(C)c1cnc(C(N)=O)nc1,-87.5,-40.6
CN(C)c1cnc(C#N)nc1 + ClCl = CN(CCl)c1cnc(C#N)nc1 + Cl,-130.4,-126.9
CN(C)c1cnc(C#N)nc1 + ClCl = CN(C)c1cnc(C#N)nc1Cl + Cl,-113.5,-108.6
CN(C)c1cnc(C#N)nc1 + C = C#N + Cc1ncc(N(C)C)cn1,14.7,10.6
CN(C)c1cnc(C(=O)O)nc1 + O[N+](=O)[O-] = CN(C)c1cnc(C(=O)O)nc1[N+](=O)[O-] + O,-90.6,-84.3
CN(C)c1cnc(C(=O)O)nc1 + C = Cc1ncc(N(C)C)cn1 + O=CO,20.7,8.9
CN(C)c1cnc(C(=O)O)nc1 + CN = CNC(=O)c1ncc(N(C)C)cn1 + O,-36.6,-35.2
CN(C)c1cnc(C(=O)O)nc1 = CN(C)c1cncnc1 + O=C=O,-27.1,-72.2
CN(C)c1cnc(C(F)(F)F)nc1 + ClCl = CN(CCl)c1cnc(C(F)(F)F)nc1 + Cl,-132.1,-128.2
CN(C)c1cnc(C(F)(F)F)nc1 + O[N+](=O)[O-] = CN(C)c1cnc(C(F)(F)F)nc1[N+](=O)[O-] + O,-91.8,-85.0
CN(C)c1cnc(C(F)(F)F)nc1 + C = Cc1ncc(N(C)C)cn1 + FC(F)F,3.4,-6.4
CN(C)c1cnc(C(F)(F)F)nc1 + ClCl = CN(C)c1cnc(C(F)(F)F)nc1Cl + Cl,-116.3,-111.0
CN(C)c1cnc(C2CC2)nc1 + ClCl = CN(C)c1cnc(C2(Cl)CC2)nc1 + Cl,-109.9,-106.5
CN(C)c1cnc(C2CC2)nc1 + [H][H] = CCCc1ncc(N(C)C)cn1,-143.5,-112.3
CN(C)c1cnc(C2CC2)nc1 + [H][H] = CC(C)c1ncc(N(C)C)cn1,-149.0,-116.4
CN(C)c1cnc(C2CC2)nc1 + ClCl = CN(C)c1cnc(C2CC2)nc1Cl + Cl,-125.2,-120.4
CN(C)c1cnc(C=O)nc1 + C#N = CN(C)c1cnc(C(O)C#N)nc1,-64.0,-16.5
CN(C)c1cnc(C=O)nc1 + NO = CN(C)c1cnc(C=NO)nc1 + O,-63.7,-54.3
CN(C)c1cnc(C=O)nc1 + [H][H] = CN(C)c1cnc(CO)nc1,-85.8,-49.1
CN(C)c1cnc(C=O)nc1 + ClCl = CN(C)c1cnc(C=O)nc1Cl + Cl,-116.9,-111.7
CN(C)c1cnc(CO)nc1 + ClCl = CN(C)c1cnc(CO)nc1Cl + Cl,-114.1,-111.8
CN(C)c1cnc(CO)nc1 + ClCl = CN(CCl)c1cnc(CO)nc1 + Cl,-134.7,-131.6
CN(C)c1cnc(CO)nc1 + ClCl = CN(C)c1cnc(C(O)Cl)nc1 + Cl,-137.9,-134.2
CN(C)c1cnc(CO)nc1 = CN(C)c1cnc(C=O)nc1 + [H][H],85.8,49.1